Computed geometry and vibrations (gas phase, Å, at the energy minimum)

CN(c1cnc2ncncc2c1)c1ccnnc1F, C12H9FN6

Vibrational wavenumbers, cm⁻¹: 40, 43, 51, 106, 145, 149, 178, 243, 254, 272, 300, 328, 355, 383, 433, 450, 485, 504, 528, 548, 557, 590, 606, 623, 643, 677, 696, 773, 794, 817, 836, 855, 887, 902, 928, 954, 971, 974, 996, 1009, 1071, 1096, 1104, 1145, 1148, 1164, 1196, 1243, 1248, 1257, 1276, 1315, 1336, 1387, 1390, 1407, 1429, 1454, 1466, 1468, 1493, 1499, 1501, 1527, 1594, 1600, 1625, 1634, 1662, 3009, 3108, 3152, 3153, 3160, 3176, 3196, 3197, 3225
Zero-point energy: 128.7 kcal/mol
Entropy at 298.15 K (vibrations below 60 cm^-1 counted as 60): 501.8 J/(mol K)
Rotational constants (GHz): 0.866, 0.232, 0.205

28
C12H9FN6
C -1.309 1.055 1.394
H 0.114 3.297 -1.426
H 1.586 2.040 -2.710
N 0.507 -0.681 -4.366
C 0.578 -2.500 2.232
C 0.077 0.695 -1.959
N -0.406 -1.120 -3.485
H -0.788 -2.953 5.115
N 0.318 -3.092 3.372
C 1.166 0.425 -4.066
H 1.882 0.747 -4.810
H 1.442 2.614 -0.456
C -0.607 -0.468 -2.381
F -1.563 -0.956 -1.594
C -0.575 -2.455 4.179
N -0.229 1.341 -0.773
H 0.947 -1.025 -0.066
N -1.565 0.465 2.533
C 0.355 2.662 -0.577
C -0.403 0.574 0.408
H 1.283 -2.984 1.565
C 0.250 -0.603 0.648
C -0.020 -1.276 1.858
C -0.924 -0.709 2.779
C 0.999 1.152 -2.884
H -1.848 1.975 1.193
H -0.069 3.103 0.319
N -1.197 -1.323 3.956

NC(=O)C/C(O)=C/C(=O)O, C5H7NO4

Vibrational wavenumbers, cm⁻¹: 35, 47, 112, 146, 218, 257, 327, 358, 381, 428, 507, 553, 572, 600, 656, 681, 763, 771, 820, 890, 900, 950, 955, 1007, 1118, 1164, 1196, 1216, 1316, 1351, 1376, 1427, 1467, 1491, 1630, 1694, 1728, 1773, 3062, 3160, 3251, 3312, 3593, 3734, 3772
Zero-point energy: 81.2 kcal/mol
Entropy at 298.15 K (vibrations below 60 cm^-1 counted as 60): 410.3 J/(mol K)
Rotational constants (GHz): 3.099, 0.656, 0.591

17
C5H7NO4
O -2.118 -0.304 -2.542
C -0.432 0.809 -1.263
H 0.244 0.587 1.862
H -2.302 0.508 0.501
H 1.765 -0.786 -0.891
O 3.026 -1.533 1.185
H 0.167 0.543 -2.127
O -0.289 0.922 1.101
C -1.802 0.163 -1.466
C 1.350 -0.394 0.021
H 3.341 -1.686 2.084
H -0.574 1.892 -1.251
N -2.628 0.193 -0.394
C 1.957 -0.735 1.288
C 0.263 0.412 -0.005
O 1.556 -0.346 2.380
H -3.525 -0.247 -0.482

FC(F)(F)O[C@@H]1CCNc2cccnc21, C9H9F3N2O

Vibrational wavenumbers, cm⁻¹: 35, 51, 64, 125, 173, 190, 236, 312, 331, 386, 426, 444, 470, 500, 515, 551, 566, 609, 629, 634, 674, 704, 756, 798, 814, 862, 888, 918, 930, 960, 988, 1013, 1052, 1071, 1098, 1130, 1150, 1180, 1203, 1214, 1255, 1267, 1277, 1290, 1315, 1321, 1367, 1383, 1390, 1410, 1472, 1480, 1496, 1520, 1535, 1628, 1645, 3007, 3058, 3106, 3110, 3129, 3175, 3185, 3208, 3604
Zero-point energy: 113.3 kcal/mol
Entropy at 298.15 K (vibrations below 60 cm^-1 counted as 60): 457.3 J/(mol K)
Rotational constants (GHz): 1.077, 0.431, 0.342

24
C9H9F3N2O
H -2.006 -0.089 1.993
N 0.419 1.891 0.757
H 2.883 -1.692 -2.104
C 0.634 -0.344 -0.179
F -3.102 -2.004 0.704
C 2.909 0.374 -1.477
F -1.881 -2.976 -0.764
H -1.246 2.276 1.929
C 1.080 0.979 -0.051
H -1.645 1.708 0.300
C 2.390 -0.918 -1.532
C 2.254 1.329 -0.726
C -1.009 0.154 1.631
C -2.502 -1.828 -0.487
C -0.626 -0.788 0.505
H 3.816 0.619 -2.011
O -1.684 -0.774 -0.498
H -0.493 -1.811 0.851
F -3.444 -1.636 -1.394
C -0.951 1.588 1.139
H -0.301 0.023 2.452
H 0.586 2.851 0.505
H 2.638 2.338 -0.650
N 1.279 -1.270 -0.893

CN[C@@]1([N+](=O)[O-])[C@@H](C#N)CC[C@@]1(F)C[P@](C)CS(C)(=O)=O, C11H19FN3O4PS

Vibrational wavenumbers, cm⁻¹: 17, 29, 34, 56, 64, 74, 82, 106, 110, 121, 139, 161, 175, 182, 194, 202, 209, 216, 230, 255, 275, 289, 304, 317, 317, 347, 361, 370, 411, 430, 451, 490, 505, 518, 531, 597, 648, 682, 688, 707, 722, 741, 751, 762, 797, 812, 824, 831, 841, 907, 917, 928, 933, 963, 970, 985, 1002, 1032, 1056, 1072, 1090, 1108, 1137, 1159, 1171, 1180, 1189, 1215, 1233, 1268, 1275, 1292, 1305, 1324, 1329, 1342, 1353, 1367, 1375, 1383, 1392, 1421, 1462, 1463, 1468, 1475, 1477, 1479, 1479, 1506, 1510, 1518, 1550, 1610, 2296, 3024, 3031, 3041, 3043, 3061, 3086, 3092, 3105, 3115, 3120, 3120, 3126, 3134, 3143, 3150, 3167, 3174, 3176, 3567
Zero-point energy: 196.4 kcal/mol
Entropy at 298.15 K (vibrations below 60 cm^-1 counted as 60): 674.1 J/(mol K)
Rotational constants (GHz): 0.512, 0.147, 0.139

40
C11H19FN3O4PS
C -1.255 0.720 1.533
H 1.664 0.517 -2.816
H 2.517 -1.369 -5.170
N -1.138 2.265 1.576
H 1.044 -1.569 2.054
C 2.257 -0.309 -2.419
O -1.074 2.822 2.654
P 2.285 -0.309 -0.558
O 2.531 -2.877 -2.807
H -1.887 0.494 -0.334
H -3.615 1.912 0.851
O -1.129 2.822 0.487
C 1.515 -1.553 -4.794
S 1.591 -1.826 -3.051
H 3.167 1.560 0.682
C -3.588 0.825 0.734
C 0.062 -1.303 1.671
O 0.242 -1.946 -2.567
H -0.663 0.651 3.566
H -4.130 0.565 -0.171
H -0.692 -1.761 3.693
H 4.235 1.127 -0.657
C -2.696 0.344 3.614
C 3.195 1.273 -0.367
H 0.849 -0.721 -5.002
C -1.030 -1.325 2.757
H 0.439 1.316 -0.624
N -3.699 0.454 4.179
C 0.544 0.278 -0.299
C 0.127 0.131 1.145
N -2.227 0.300 0.596
H 2.761 2.075 -0.965
H -1.900 -1.880 2.415
H -0.174 -1.983 0.856
C -1.411 0.152 2.951
H -4.095 0.366 1.575
H -0.081 -0.364 -0.921
H 1.117 -2.472 -5.218
H 3.284 -0.237 -2.779
F 1.058 0.837 1.928

CN[C@@]1([N+](=O)[O-])[C@H](C#N)CC[C@@]1(F)C[P@](C)CS(C)(=O)=O, C11H19FN3O4PS

Vibrational wavenumbers, cm⁻¹: 29, 44, 50, 66, 87, 96, 111, 114, 127, 136, 147, 168, 183, 187, 203, 212, 226, 234, 248, 253, 270, 284, 316, 321, 338, 352, 372, 385, 414, 445, 460, 490, 516, 524, 554, 576, 606, 649, 688, 694, 722, 748, 770, 783, 792, 796, 809, 837, 844, 893, 918, 926, 942, 972, 983, 992, 1004, 1024, 1067, 1075, 1105, 1117, 1119, 1146, 1167, 1175, 1188, 1223, 1244, 1258, 1269, 1297, 1310, 1325, 1326, 1347, 1352, 1353, 1366, 1377, 1393, 1431, 1449, 1462, 1462, 1472, 1473, 1478, 1487, 1504, 1507, 1514, 1536, 1621, 2295, 3029, 3035, 3040, 3044, 3056, 3060, 3077, 3095, 3106, 3112, 3121, 3125, 3134, 3134, 3135, 3155, 3166, 3174, 3525
Zero-point energy: 196.6 kcal/mol
Entropy at 298.15 K (vibrations below 60 cm^-1 counted as 60): 657.0 J/(mol K)
Rotational constants (GHz): 0.422, 0.212, 0.178

40
C11H19FN3O4PS
H 1.406 0.143 -0.029
H -1.727 -3.209 2.241
H 0.305 -3.229 -0.850
H -1.408 1.181 -1.904
H -1.843 0.532 2.419
N -0.567 1.131 -1.341
H 2.191 -2.005 -0.111
O 1.549 1.243 1.954
C -0.123 2.730 3.262
P -0.522 -1.295 1.380
H -1.028 2.662 3.859
S 0.406 1.106 2.815
C 1.539 -0.179 -1.065
H -1.489 -1.967 3.474
H -0.599 3.199 -1.165
O 0.501 0.320 4.011
C 0.178 0.003 -1.758
O 1.263 -0.688 -3.769
H -2.774 -1.772 2.258
H -0.985 1.062 0.928
C -0.548 -1.349 -1.503
H 2.647 -1.896 -1.815
H 0.895 2.447 -0.607
N 3.461 1.303 -2.043
H 0.591 2.636 -2.346
C 0.129 2.421 -1.381
C -1.411 -1.377 -0.248
C 1.858 -1.696 -1.098
C 0.557 -2.403 -1.513
O -0.308 0.794 -3.948
F -1.435 -1.568 -2.559
C -0.921 0.467 1.840
C 2.610 0.645 -1.618
H 0.688 3.153 3.850
H 0.638 -2.787 -2.526
H -2.194 -0.622 -0.316
C -1.762 -2.137 2.433
H -0.280 3.315 2.359
N 0.406 0.045 -3.308
H -1.894 -2.358 -0.264